Computed bond dissociation enthalpy by substituent (isolated molecules, 298.15 K, ±2 kJ/mol)

substituent: molecule | product | bond dissociation enthalpy (kJ/mol)
isopropyl: CC(C)N1CCN(C2CC2)CC1 | CC(C)N1[CH]CN(C2CC2)CC1 + [H] | 385.3
H: C1CN(C2CC2)CCN1 | [CH]1CN(C2CC2)CCN1 + [H] | 389.0
aminomethyl: NCN1CCN(C2CC2)CC1 | NCN1[CH]CN(C2CC2)CC1 + [H] | 391.5
ethynyl: C#CN1CCN(C2CC2)CC1 | C#CN1[CH]CN(C2CC2)CC1 + [H] | 395.7
acetamido: CC(=O)NN1CCN(C2CC2)CC1 | CC(=O)NN1[CH]CN(C2CC2)CC1 + [H] | 397.6